# Calculated bond dissociation enthalpies of C=CCNc1cccc(F)c1 (gas phase, 298.15 K, ±2 kJ/mol)

bond	radicals formed	bond dissociation enthalpy (kJ/mol)
C-C	vinyl radical, [CH]=C + [CH2]Nc1cccc(F)c1	383.4
C-N	allyl radical, [CH2]C=C + [NH]c1cccc(F)c1	248.7
C-N	C=CC[NH] + Fc1c[c]ccc1	425.3
C-F	C=CCNc1c[c]ccc1 + fluorine atom, [F]	530.6
C-H	[CH]=CCNc1cccc(F)c1 + hydrogen atom, [H]	467.0
C-H	C=[C]CNc1cccc(F)c1 + hydrogen atom, [H]	453.0
C-H	C=C[CH]Nc1cccc(F)c1 + hydrogen atom, [H]	325.0
N-H	C=CC[N]c1cccc(F)c1 + hydrogen atom, [H]	377.6
C-H	C=CCNc1[c]ccc(F)c1 + hydrogen atom, [H]	475.6
C-H	C=CCNc1c[c]cc(F)c1 + hydrogen atom, [H]	471.7
C-H	C=CCNc1cc[c]c(F)c1 + hydrogen atom, [H]	486.3
C-H	C=CCNc1[c]c(F)ccc1 + hydrogen atom, [H]	482.4